Geometry and vibrations, computed (gas phase, Å, at the energy minimum)

**CS(=O)(=O)[C@]1(F)CN[C@](Cl)(OC(=O)c2noc(C(F)F)n2)[C@H]1C#N, C10H8ClF3N4O5S**

Vibrational wavenumbers, cm⁻¹: 18, 20, 31, 37, 47, 56, 90, 98, 113, 115, 125, 151, 161, 175, 187, 198, 218, 228, 256, 272, 282, 314, 345, 373, 386, 398, 409, 433, 443, 464, 488, 506, 541, 569, 597, 624, 627, 652, 677, 766, 769, 778, 803, 810, 848, 863, 891, 955, 971, 974, 981, 1011, 1021, 1037, 1073, 1094, 1131, 1136, 1151, 1158, 1169, 1193, 1208, 1251, 1263, 1310, 1347, 1358, 1365, 1382, 1385, 1388, 1392, 1436, 1456, 1458, 1461, 1511, 1526, 1648, 1828, 2309, 3055, 3065, 3075, 3126, 3137, 3168, 3188, 3584
Zero-point energy: 532.3 kJ/mol
Entropy at 298.15 K (vibrations below 60 cm^-1 counted as 60): 669.0 J/(mol K)
Rotational constants (GHz): 0.495, 0.085, 0.083

32
C10H8ClF3N4O5S
O -0.7707 -0.9436 2.5410
H 3.4475 -0.1181 1.2306
S 3.3835 -0.0332 -2.2043
H 2.3894 1.7821 -3.3413
C 3.4027 1.4132 -3.2080
H 4.0400 2.1573 -2.7411
H 3.2646 -1.4455 0.0635
N -3.3300 -0.2479 0.1950
C -1.3120 -0.5146 1.5654
C -4.7495 -1.1154 1.5948
C -2.7705 -0.6427 1.3078
O -4.6666 -0.5654 0.3810
H 1.3414 -1.1602 1.8117
H 3.8189 1.0900 -4.1598
N -3.6271 -1.1990 2.2250
N 0.6065 3.2736 -1.4546
N 1.4406 -0.7853 0.8796
O 4.7301 -0.4251 -1.9295
C 1.1766 0.8394 -0.7106
O 2.4404 -0.9746 -2.7301
F -6.5580 -2.5488 1.2945
Cl 0.9130 1.6787 1.8995
C 2.6826 0.5515 -0.6314
F -6.9580 -0.5468 2.0614
H -5.9974 -1.9463 3.1134
C 0.6726 0.3723 0.6600
C 2.8124 -0.5334 0.4463
C -6.0856 -1.5731 2.0962
F 3.3882 1.6736 -0.2814
C 0.8458 2.2040 -1.0899
H 0.7409 0.1470 -1.4344
O -0.7122 0.1363 0.5497

**CS(=O)(=O)[C@]1(F)CN[C@@](Cl)(OC(=O)c2noc(C(F)F)n2)[C@@H]1C#N, C10H8ClF3N4O5S**

Vibrational wavenumbers, cm⁻¹: 18, 20, 33, 40, 54, 75, 93, 108, 118, 124, 130, 143, 165, 182, 196, 203, 218, 238, 261, 272, 294, 315, 335, 368, 390, 412, 421, 430, 435, 455, 493, 508, 537, 571, 598, 620, 638, 660, 687, 725, 769, 775, 803, 809, 847, 876, 933, 955, 971, 976, 984, 1010, 1021, 1038, 1089, 1096, 1112, 1121, 1136, 1157, 1174, 1202, 1207, 1241, 1258, 1303, 1346, 1353, 1360, 1382, 1386, 1387, 1395, 1436, 1458, 1459, 1467, 1500, 1527, 1649, 1828, 2305, 3037, 3065, 3078, 3138, 3151, 3168, 3190, 3571
Zero-point energy: 532.8 kJ/mol
Entropy at 298.15 K (vibrations below 60 cm^-1 counted as 60): 662.7 J/(mol K)
Rotational constants (GHz): 0.618, 0.081, 0.080

32
C10H8ClF3N4O5S
H -2.1210 -0.3275 1.2141
Cl -1.5873 -0.8479 -1.5342
O -0.5240 -4.0594 -1.1755
C -0.3207 6.6948 -0.4950
H -1.2823 -2.4663 2.3739
H -1.3625 6.9639 -0.3407
H 1.7490 -5.7109 -0.5562
O 1.0615 4.6837 -0.6092
H -1.9207 -2.7086 0.7290
N 0.9086 3.3108 -0.4909
H 1.3934 -0.8309 0.5765
S 0.1310 -4.2239 0.0835
N 1.8831 -1.8602 -2.2936
C -0.1530 5.2072 -0.4244
C -1.0080 1.8461 -0.0330
C 1.3023 -1.6509 -1.3169
F 1.1113 -2.6807 1.8936
N -1.2025 -0.7434 1.1476
C -1.1682 -2.1905 1.3305
H 2.3184 -4.6921 0.7958
C 0.2284 -2.5709 0.8403
H 2.2743 -4.0382 -0.8879
C -0.3678 3.1708 -0.2494
F 0.0907 7.1392 -1.6988
F 0.4442 7.2801 0.4485
O -2.1563 1.7080 0.2679
C 1.8081 -4.6980 -0.1623
C -0.5738 -0.4700 -0.0867
C 0.6707 -1.3751 -0.0341
O -0.1113 0.8575 -0.2142
N -1.0819 4.3420 -0.1962
O -0.4339 -5.0587 1.0982